Computed conformers (gas phase, atoms numbered as in the SMILES, hydrogens last, from a machine-learned potential, ±0.4 kJ/mol)

C#CCCOC(=O)OC[Si](C)(C)C

conformer: shape | energy above the lowest (kJ/mol)
1: C2-C3-C4-O5 176°; C3-C4-O5-C6 81°; C4-O5-C6-O7 0°; O5-C6-O8-C9 -180°; C6-O8-C9-Si10 177° | 0.0
2: C2-C3-C4-O5 175°; C3-C4-O5-C6 81°; C4-O5-C6-O7 0°; O5-C6-O8-C9 177°; C6-O8-C9-Si10 -94° | 0.2
3: C2-C3-C4-O5 57°; C3-C4-O5-C6 75°; C4-O5-C6-O7 4°; O5-C6-O8-C9 173°; C6-O8-C9-Si10 -91° | 0.6
4: C2-C3-C4-O5 174°; C3-C4-O5-C6 80°; C4-O5-C6-O7 0°; O5-C6-O8-C9 -177°; C6-O8-C9-Si10 94° | 1.0
5: C2-C3-C4-O5 -180°; C3-C4-O5-C6 180°; C4-O5-C6-O7 0°; O5-C6-O8-C9 -180°; C6-O8-C9-Si10 180° | 1.2

C#CCCOC(=O)OCc1ccc([N+](=O)[O-])cc1

1: C2-C3-C4-O5 176°; C3-C4-O5-C6 81°; C4-O5-C6-O7 1°; O5-C6-O8-C9 177°; C6-O8-C9-C10 -82° | 0.0
2: C2-C3-C4-O5 -175°; C3-C4-O5-C6 -81°; C4-O5-C6-O7 0°; O5-C6-O8-C9 177°; C6-O8-C9-C10 -82° | 0.4
3: C2-C3-C4-O5 175°; C3-C4-O5-C6 81°; C4-O5-C6-O7 0°; O5-C6-O8-C9 -176°; C6-O8-C9-C10 77° | 0.6
4: C2-C3-C4-O5 -180°; C3-C4-O5-C6 178°; C4-O5-C6-O7 1°; O5-C6-O8-C9 180°; C6-O8-C9-C10 178° | 4.4
5: C2-C3-C4-O5 176°; C3-C4-O5-C6 81°; C4-O5-C6-O7 1°; O5-C6-O8-C9 -180°; C6-O8-C9-C10 180° | 5.0

C#CCOC(=O)OCC#N

1: C2-C3-O4-C5 80°; C3-O4-C5-O6 3°; O4-C5-O7-C8 -178°; C5-O7-C8-C9 80° | 0.0
2: C2-C3-O4-C5 79°; C3-O4-C5-O6 5°; O4-C5-O7-C8 179°; C5-O7-C8-C9 -77° | 0.9
3: C2-C3-O4-C5 179°; C3-O4-C5-O6 0°; O4-C5-O7-C8 -179°; C5-O7-C8-C9 80° | 1.3
4: C2-C3-O4-C5 -79°; C3-O4-C5-O6 -4°; O4-C5-O7-C8 179°; C5-O7-C8-C9 178° | 1.8
5: C2-C3-O4-C5 -180°; C3-O4-C5-O6 0°; O4-C5-O7-C8 -180°; C5-O7-C8-C9 180° | 3.1

15
C#CCOC(=O)OCC#N conformer 1, 0.0 kJ/mol
C -0.63 3.44 -0.79
C -0.03 2.45 -1.14
C 0.71 1.27 -1.56
O 1.13 0.48 -0.43
C 0.18 -0.30 0.07
O -0.94 -0.44 -0.34
O 0.70 -0.92 1.14
C -0.20 -1.84 1.76
C -0.24 -3.11 1.03
N -0.27 -4.13 0.48
H -1.16 4.31 -0.49
H 1.63 1.55 -2.06
H 0.10 0.66 -2.22
H -1.20 -1.42 1.81
H 0.20 -2.01 2.75

15
C#CCOC(=O)OCC#N conformer 2, 0.9 kJ/mol
C -0.34 -2.88 -1.61
C 0.23 -2.45 -0.63
C 0.92 -1.94 0.54
O 1.29 -0.56 0.37
C 0.29 0.30 0.56
O -0.82 0.04 0.92
O 0.76 1.53 0.28
C -0.22 2.55 0.43
C -1.14 2.59 -0.71
N -1.85 2.64 -1.62
H -0.84 -3.24 -2.47
H 0.29 -2.03 1.43
H 1.86 -2.46 0.70
H -0.79 2.42 1.34
H 0.34 3.48 0.47

15
C#CCOC(=O)OCC#N conformer 3, 1.3 kJ/mol
C -3.97 -0.56 -1.20
C -2.77 -0.56 -1.19
C -1.32 -0.58 -1.22
O -0.84 -0.16 0.07
C 0.48 -0.15 0.16
O 1.26 -0.45 -0.71
O 0.81 0.24 1.40
C 2.21 0.32 1.62
C 2.77 1.57 1.09
N 3.21 2.57 0.70
H -5.04 -0.56 -1.20
H -0.94 0.10 -1.98
H -0.94 -1.58 -1.43
H 2.73 -0.52 1.17
H 2.34 0.30 2.70

15
C#CCOC(=O)OCC#N conformer 4, 1.8 kJ/mol
C 0.77 3.43 -0.49
C 0.14 2.54 -0.99
C -0.64 1.46 -1.59
O -1.07 0.50 -0.61
C -0.13 -0.37 -0.25
O 0.98 -0.46 -0.71
O -0.63 -1.14 0.71
C 0.29 -2.13 1.16
C -0.36 -2.88 2.23
N -0.83 -3.50 3.09
H 1.34 4.22 -0.05
H -0.06 0.96 -2.36
H -1.56 1.85 -2.01
H 1.20 -1.66 1.53
H 0.55 -2.80 0.34

C#CCOC(=O)OCC(=O)O

1: C2-C3-O4-C5 82°; C3-O4-C5-O6 2°; O4-C5-O7-C8 -174°; C5-O7-C8-C9 74°; O7-C8-C9-O10 0° | 0.0
2: C2-C3-O4-C5 -177°; C3-O4-C5-O6 1°; O4-C5-O7-C8 176°; C5-O7-C8-C9 -73°; O7-C8-C9-O10 -3° | 0.9
3: C2-C3-O4-C5 81°; C3-O4-C5-O6 4°; O4-C5-O7-C8 -177°; C5-O7-C8-C9 73°; O7-C8-C9-O10 -174° | 3.7
4: C2-C3-O4-C5 80°; C3-O4-C5-O6 4°; O4-C5-O7-C8 179°; C5-O7-C8-C9 -70°; O7-C8-C9-O10 170° | 4.1
5: C2-C3-O4-C5 -179°; C3-O4-C5-O6 1°; O4-C5-O7-C8 179°; C5-O7-C8-C9 -70°; O7-C8-C9-O10 169° | 4.4

17
C#CCOC(=O)OCC(=O)O conformer 1, 0.0 kJ/mol
C -3.68 -0.76 1.58
C -2.58 -1.23 1.41
C -1.26 -1.82 1.20
O -0.72 -1.45 -0.08
C -0.16 -0.25 -0.11
O -0.03 0.51 0.81
O 0.24 -0.02 -1.37
C 0.98 1.18 -1.51
C 2.38 1.02 -0.95
O 2.81 0.03 -0.43
O 3.07 2.16 -1.11
H -4.64 -0.35 1.73
H -0.58 -1.50 1.98
H -1.32 -2.90 1.18
H 1.05 1.37 -2.58
H 0.49 2.01 -1.02
H 3.95 2.01 -0.74

17
C#CCOC(=O)OCC(=O)O conformer 2, 0.9 kJ/mol
C 0.22 4.31 1.74
C 0.51 3.29 1.17
C 0.90 2.07 0.47
O -0.04 1.04 0.83
C 0.26 -0.14 0.29
O 1.21 -0.38 -0.41
O -0.66 -1.02 0.68
C -0.51 -2.29 0.09
C -0.91 -2.27 -1.37
O -1.36 -1.32 -1.95
O -0.70 -3.47 -1.92
H -0.04 5.21 2.24
H 1.90 1.77 0.75
H 0.87 2.22 -0.60
H 0.51 -2.65 0.17
H -1.17 -2.96 0.63
H -0.98 -3.41 -2.84

17
C#CCOC(=O)OCC(=O)O conformer 3, 3.7 kJ/mol
C -3.95 -0.10 -0.58
C -2.88 -0.37 -1.07
C -1.60 -0.70 -1.68
O -0.61 0.30 -1.38
C -0.05 0.17 -0.18
O -0.26 -0.71 0.61
O 0.79 1.19 -0.01
C 1.50 1.14 1.22
C 2.58 0.08 1.28
O 3.19 -0.16 2.28
O 2.80 -0.52 0.10
H -4.88 0.14 -0.14
H -1.68 -0.69 -2.76
H -1.25 -1.67 -1.34
H 1.98 2.11 1.33
H 0.83 0.97 2.06
H 3.50 -1.17 0.25

17
C#CCOC(=O)OCC(=O)O conformer 4, 4.1 kJ/mol
C -0.46 -0.22 3.43
C -0.03 -0.98 2.60
C 0.48 -1.91 1.60
O -0.16 -1.73 0.32
C 0.33 -0.71 -0.38
O 1.26 -0.01 -0.08
O -0.39 -0.61 -1.50
C 0.02 0.46 -2.34
C -0.30 1.84 -1.80
O 0.13 2.84 -2.30
O -1.15 1.81 -0.76
H -0.83 0.45 4.16
H 1.56 -1.79 1.49
H 0.25 -2.93 1.88
H -0.52 0.33 -3.27
H 1.09 0.43 -2.53
H -1.28 2.73 -0.50

C#CCOC(=O)OCC=O

1: C2-C3-O4-C5 78°; C3-O4-C5-O6 4°; O4-C5-O7-C8 -179°; C5-O7-C8-C9 -70°; O7-C8-C9-O10 180° | 0.0
2: C2-C3-O4-C5 177°; C3-O4-C5-O6 -2°; O4-C5-O7-C8 -174°; C5-O7-C8-C9 73°; O7-C8-C9-O10 -1° | 0.8
3: C2-C3-O4-C5 178°; C3-O4-C5-O6 0°; O4-C5-O7-C8 -179°; C5-O7-C8-C9 -70°; O7-C8-C9-O10 179° | 1.4
4: C2-C3-O4-C5 79°; C3-O4-C5-O6 5°; O4-C5-O7-C8 175°; C5-O7-C8-C9 -74°; O7-C8-C9-O10 1° | 1.5
5: C2-C3-O4-C5 80°; C3-O4-C5-O6 4°; O4-C5-O7-C8 -179°; C5-O7-C8-C9 -170°; O7-C8-C9-O10 -172° | 3.7

16
C#CCOC(=O)OCC=O conformer 1, 0.0 kJ/mol
C -1.12 -2.39 2.16
C -0.21 -1.60 2.14
C 0.89 -0.66 2.11
O 1.36 -0.43 0.77
C 0.59 0.40 0.06
O -0.37 1.01 0.46
O 1.07 0.46 -1.18
C 0.34 1.34 -2.03
C -1.04 0.79 -2.35
O -1.81 1.39 -3.05
H -1.93 -3.08 2.18
H 0.60 0.29 2.56
H 1.76 -1.06 2.63
H 0.92 1.40 -2.95
H 0.24 2.33 -1.59
H -1.27 -0.19 -1.92

16
C#CCOC(=O)OCC=O conformer 2, 0.8 kJ/mol
C 0.53 -1.25 4.16
C 0.73 -1.04 2.99
C 1.02 -0.82 1.58
O -0.03 0.01 1.05
C 0.17 0.33 -0.23
O 1.12 0.02 -0.90
O -0.85 1.10 -0.63
C -0.82 1.41 -2.01
C -1.19 0.22 -2.86
O -1.46 -0.87 -2.42
H 0.35 -1.43 5.19
H 1.05 -1.76 1.03
H 1.98 -0.32 1.46
H -1.55 2.20 -2.16
H 0.16 1.77 -2.31
H -1.20 0.43 -3.95

16
C#CCOC(=O)OCC=O conformer 3, 1.4 kJ/mol
C 0.98 2.07 3.74
C 1.09 1.47 2.70
C 1.26 0.75 1.45
O -0.03 0.27 1.04
C -0.00 -0.37 -0.13
O 0.97 -0.54 -0.82
O -1.24 -0.77 -0.42
C -1.33 -1.49 -1.65
C -1.12 -0.59 -2.84
O -1.13 -1.01 -3.97
H 0.88 2.60 4.65
H 1.66 1.41 0.67
H 1.94 -0.09 1.56
H -2.34 -1.89 -1.68
H -0.61 -2.30 -1.68
H -0.98 0.48 -2.62

16
C#CCOC(=O)OCC=O conformer 4, 1.5 kJ/mol
C 2.56 -0.89 -2.05
C 1.52 -1.39 -1.71
C 0.26 -1.99 -1.29
O -0.10 -1.60 0.04
C -0.64 -0.38 0.13
O -0.91 0.35 -0.79
O -0.86 -0.13 1.42
C -1.33 1.18 1.66
C -0.24 2.22 1.53
O 0.89 1.96 1.23
H 3.48 -0.44 -2.34
H -0.54 -1.71 -1.98
H 0.34 -3.07 -1.25
H -2.15 1.44 0.99
H -1.70 1.19 2.69
H -0.57 3.25 1.73

C#CCOC(=O)OCCN

1: C2-C3-O4-C5 -81°; C3-O4-C5-O6 -4°; O4-C5-O7-C8 178°; C5-O7-C8-C9 178°; O7-C8-C9-N10 65° | 0.0
2: C2-C3-O4-C5 179°; C3-O4-C5-O6 0°; O4-C5-O7-C8 -179°; C5-O7-C8-C9 179°; O7-C8-C9-N10 -65° | 0.4
3: C2-C3-O4-C5 -80°; C3-O4-C5-O6 -4°; O4-C5-O7-C8 -178°; C5-O7-C8-C9 85°; O7-C8-C9-N10 63° | 0.9
4: C2-C3-O4-C5 81°; C3-O4-C5-O6 5°; O4-C5-O7-C8 -177°; C5-O7-C8-C9 85°; O7-C8-C9-N10 60° | 2.1
5: C2-C3-O4-C5 179°; C3-O4-C5-O6 1°; O4-C5-O7-C8 -179°; C5-O7-C8-C9 102°; O7-C8-C9-N10 -61° | 3.2

19
C#CCOC(=O)OCCN conformer 1, 0.0 kJ/mol
C -2.53 -3.56 0.20
C -2.01 -2.78 0.96
C -1.39 -1.83 1.87
O -1.10 -0.58 1.23
C 0.03 -0.58 0.51
O 0.81 -1.50 0.42
O 0.13 0.60 -0.08
C 1.33 0.76 -0.87
C 1.24 2.14 -1.49
N 1.28 3.15 -0.44
H -2.98 -4.25 -0.46
H -2.07 -1.58 2.68
H -0.47 -2.25 2.29
H 1.37 -0.02 -1.63
H 2.19 0.68 -0.22
H 2.11 2.27 -2.13
H 0.35 2.18 -2.12
H 0.45 3.07 0.14
H 1.25 4.08 -0.85

19
C#CCOC(=O)OCCN conformer 2, 0.4 kJ/mol
C -2.24 4.29 0.62
C -1.56 3.52 -0.00
C -0.73 2.61 -0.79
O -0.66 1.37 -0.08
C 0.06 0.44 -0.73
O 0.61 0.60 -1.79
O 0.06 -0.67 0.00
C 0.81 -1.76 -0.56
C 0.71 -2.89 0.42
N 1.36 -2.53 1.67
H -2.84 4.97 1.17
H 0.27 3.02 -0.92
H -1.16 2.45 -1.77
H 0.39 -2.02 -1.53
H 1.85 -1.44 -0.69
H -0.35 -3.17 0.53
H 1.23 -3.75 -0.01
H 1.33 -3.30 2.33
H 0.86 -1.76 2.10

19
C#CCOC(=O)OCCN conformer 3, 0.9 kJ/mol
C -0.62 -0.65 3.62
C -0.06 0.27 3.08
C 0.62 1.39 2.43
O 0.15 1.59 1.09
C 0.69 0.76 0.19
O 1.55 -0.05 0.41
O 0.11 1.01 -0.98
C 0.55 0.17 -2.07
C -0.23 -1.12 -2.08
N -1.64 -0.85 -2.31
H -1.11 -1.46 4.09
H 0.39 2.32 2.95
H 1.69 1.23 2.42
H 1.62 -0.00 -1.97
H 0.33 0.75 -2.96
H 0.15 -1.73 -2.90
H -0.02 -1.66 -1.15
H -2.00 -0.27 -1.56
H -2.17 -1.71 -2.31

19
C#CCOC(=O)OCCN conformer 4, 2.1 kJ/mol
C -0.38 3.56 2.53
C -0.59 3.13 1.42
C -0.84 2.63 0.08
O 0.13 1.66 -0.31
C -0.10 0.43 0.17
O -1.06 0.09 0.80
O 0.93 -0.34 -0.18
C 0.81 -1.72 0.20
C 0.01 -2.50 -0.83
N 0.57 -2.51 -2.17
H -0.19 3.93 3.51
H -0.74 3.43 -0.65
H -1.84 2.20 0.01
H 1.83 -2.08 0.26
H 0.34 -1.78 1.19
H -0.08 -3.53 -0.48
H -1.00 -2.09 -0.87
H 0.71 -1.56 -2.49
H 1.49 -2.95 -2.17